Conformers (calculated, gas phase, atoms numbered as in the SMILES, hydrogens last, machine-learned potential, ±0.1 kcal/mol)

CSC[C@H](N)CNC(C)=O:

{"conformer": "1", "shape": "C1-S2-C3-C4 -75°; S2-C3-C4-N5 -61°; C3-C4-N5-H17 59°; C3-C4-C6-N7 -178°; C4-C6-N7-C8 141°", "relative_energy_kcal_per_mol": 0.00}
{"conformer": "2", "shape": "C1-S2-C3-C4 54°; S2-C3-C4-N5 178°; C3-C4-N5-H17 68°; C3-C4-C6-N7 -171°; C4-C6-N7-C8 79°", "relative_energy_kcal_per_mol": 0.59}
{"conformer": "3", "shape": "C1-S2-C3-C4 -70°; S2-C3-C4-N5 -64°; C3-C4-N5-H17 170°; C3-C4-C6-N7 -68°; C4-C6-N7-C8 -80°", "relative_energy_kcal_per_mol": 0.85}
{"conformer": "4", "shape": "C1-S2-C3-C4 176°; S2-C3-C4-N5 175°; C3-C4-N5-H17 -78°; C3-C4-C6-N7 48°; C4-C6-N7-C8 94°", "relative_energy_kcal_per_mol": 1.29}
{"conformer": "5", "shape": "C1-S2-C3-C4 -171°; S2-C3-C4-N5 66°; C3-C4-N5-H17 -168°; C3-C4-C6-N7 76°; C4-C6-N7-C8 91°", "relative_energy_kcal_per_mol": 1.51}

CSC[C@H](N)COC(C)=O:

{"conformer": "1", "shape": "C1-S2-C3-C4 -70°; S2-C3-C4-N5 -62°; C3-C4-N5-H17 57°; C3-C4-C6-O7 -177°; C4-C6-O7-C8 179°", "relative_energy_kcal_per_mol": 0.00}
{"conformer": "2", "shape": "C1-S2-C3-C4 -72°; S2-C3-C4-N5 -59°; C3-C4-N5-H17 51°; C3-C4-C6-O7 64°; C4-C6-O7-C8 -179°", "relative_energy_kcal_per_mol": 0.43}
{"conformer": "3", "shape": "C1-S2-C3-C4 -71°; S2-C3-C4-N5 -63°; C3-C4-N5-H17 51°; C3-C4-C6-O7 -66°; C4-C6-O7-C8 -178°", "relative_energy_kcal_per_mol": 0.62}
{"conformer": "4", "shape": "C1-S2-C3-C4 98°; S2-C3-C4-N5 -57°; C3-C4-N5-H17 -177°; C3-C4-C6-O7 -176°; C4-C6-O7-C8 178°", "relative_energy_kcal_per_mol": 0.73}
{"conformer": "5", "shape": "C1-S2-C3-C4 -96°; S2-C3-C4-N5 55°; C3-C4-N5-H17 -69°; C3-C4-C6-O7 -60°; C4-C6-O7-C8 -83°", "relative_energy_kcal_per_mol": 0.81}

CSC[C@H](N)C[N+](=O)[O-]:

{"conformer": "1", "shape": "C1-S2-C3-C4 -73°; S2-C3-C4-N5 -65°; C3-C4-N5-H16 167°; C3-C4-C6-N7 -66°; C4-C6-N7-O8 -69°", "relative_energy_kcal_per_mol": 0.00}
{"conformer": "2", "shape": "C1-S2-C3-C4 68°; S2-C3-C4-N5 -176°; C3-C4-N5-H16 168°; C3-C4-C6-N7 179°; C4-C6-N7-O8 -117°", "relative_energy_kcal_per_mol": 0.19}
{"conformer": "3", "shape": "C1-S2-C3-C4 101°; S2-C3-C4-N5 56°; C3-C4-N5-H16 69°; C3-C4-C6-N7 -59°; C4-C6-N7-O8 -39°", "relative_energy_kcal_per_mol": 0.25}
{"conformer": "4", "shape": "C1-S2-C3-C4 76°; S2-C3-C4-N5 -170°; C3-C4-N5-H16 -60°; C3-C4-C6-N7 73°; C4-C6-N7-O8 -79°", "relative_energy_kcal_per_mol": 1.08}
{"conformer": "5", "shape": "C1-S2-C3-C4 170°; S2-C3-C4-N5 -67°; C3-C4-N5-H16 49°; C3-C4-C6-N7 51°; C4-C6-N7-O8 69°; hydrogen bond N5-H···O8 2.28 Å", "relative_energy_kcal_per_mol": 1.27}

N#CC[C@H](N)CBr:

{"conformer": "1", "shape": "C2-C3-C4-N5 62°; C3-C4-N5-H11 176°; C3-C4-C6-Br7 -63°", "relative_energy_kcal_per_mol": 0.00}
{"conformer": "2", "shape": "C2-C3-C4-N5 -176°; C3-C4-N5-H11 -73°; C3-C4-C6-Br7 64°", "relative_energy_kcal_per_mol": 0.24}
{"conformer": "3", "shape": "C2-C3-C4-N5 -58°; C3-C4-N5-H11 57°; C3-C4-C6-Br7 64°", "relative_energy_kcal_per_mol": 0.27}
{"conformer": "4", "shape": "C2-C3-C4-N5 -62°; C3-C4-N5-H11 -178°; C3-C4-C6-Br7 -176°", "relative_energy_kcal_per_mol": 0.50}
{"conformer": "5", "shape": "C2-C3-C4-N5 -176°; C3-C4-N5-H11 175°; C3-C4-C6-Br7 -177°", "relative_energy_kcal_per_mol": 1.12}

N#CC[C@H](N)CC(=O)O:

{"conformer": "1", "shape": "C2-C3-C4-N5 -62°; C3-C4-N5-H13 175°; C3-C4-C6-C7 -176°; C4-C6-C7-O8 -1°; C6-C7-O9-H17 180°", "relative_energy_kcal_per_mol": 0.00}
{"conformer": "2", "shape": "C2-C3-C4-N5 -179°; C3-C4-N5-H13 176°; C3-C4-C6-C7 -177°; C4-C6-C7-O8 -2°; C6-C7-O9-H17 180°; hydrogen bond N5-H···O8 2.27 Å", "relative_energy_kcal_per_mol": 0.05}
{"conformer": "3", "shape": "C2-C3-C4-N5 -59°; C3-C4-N5-H13 -55°; C3-C4-C6-C7 67°; C4-C6-C7-O8 -2°; C6-C7-O9-H17 -179°", "relative_energy_kcal_per_mol": 0.24}
{"conformer": "4", "shape": "C2-C3-C4-N5 60°; C3-C4-N5-H13 60°; C3-C4-C6-C7 -65°; C4-C6-C7-O8 -3°; C6-C7-O9-H17 179°", "relative_energy_kcal_per_mol": 0.28}
{"conformer": "5", "shape": "C2-C3-C4-N5 63°; C3-C4-N5-H13 -66°; C3-C4-C6-C7 -66°; C4-C6-C7-O8 -1°; C6-C7-O9-H17 180°", "relative_energy_kcal_per_mol": 0.63}

N#CC[C@H](N)CCl:

{"conformer": "1", "shape": "C2-C3-C4-N5 61°; C3-C4-N5-H11 177°; C3-C4-C6-Cl7 -62°", "relative_energy_kcal_per_mol": 0.00}
{"conformer": "2", "shape": "C2-C3-C4-N5 -62°; C3-C4-N5-H11 65°; C3-C4-C6-Cl7 -176°", "relative_energy_kcal_per_mol": 0.41}
{"conformer": "3", "shape": "C2-C3-C4-N5 -176°; C3-C4-N5-H11 -65°; C3-C4-C6-Cl7 63°", "relative_energy_kcal_per_mol": 0.45}
{"conformer": "4", "shape": "C2-C3-C4-N5 -177°; C3-C4-N5-H11 69°; C3-C4-C6-Cl7 -177°", "relative_energy_kcal_per_mol": 0.60}
{"conformer": "5", "shape": "C2-C3-C4-N5 65°; C3-C4-N5-H11 68°; C3-C4-C6-Cl7 -173°", "relative_energy_kcal_per_mol": 1.67}